Electron affinities of radicals (computed, gas phase, 298.15 K, machine-learned potential, ±0.5 kcal/mol)

| radical | anion | electron affinity (kcal/mol) |
| --- | --- | --- |
| COC(=O)[CH]CC(C)c1ccccc1 | COC(=O)[CH-]CC(C)c1ccccc1 | 40.4 |
| COC(=O)[CH]CC(C)OC(C)=O | COC(=O)[CH-]CC(C)OC(C)=O | 43.2 |
| [CH2]C(=O)OC(C)CCC(=O)OC | [CH2-]C(=O)OC(C)CCC(=O)OC | 45.2 |
| COC(=O)[CH]CC(C)O | COC(=O)[CH-]CC(C)O | 47.4 |
| COC(=O)[CH]CC(C)N[N+](=O)[O-] | COC(=O)[CH-]CC(C)N[N+](=O)[O-] | 49.2 |
| COC(=O)CCC(C)[O] | COC(=O)CCC(C)[O-] | 49.5 |